Conformers of CC(C)(CCCO)[C@@H]1C[C@H](Cc2cnccn2)c2n[nH]nc21 (computed, isolated molecules, atoms numbered as in the SMILES, hydrogens last, ±0.004 eV):

| conformer | shape | relative energy (eV) |
| --- | --- | --- |
| 1 | C1-C2-C4-C5 50°; C2-C4-C5-C6 171°; C4-C5-C6-O7 -67°; C5-C6-O7-H35 96°; C1-C2-C8-C9 -178°; hydrogen bond O7-H···N14 2.01 Å | 0.000 |
| 2 | C1-C2-C4-C5 -65°; C2-C4-C5-C6 -91°; C4-C5-C6-O7 -56°; C5-C6-O7-H35 85°; C1-C2-C8-C9 -59°; hydrogen bond O7-H···N21 2.06 Å | 0.037 |
| 3 | C1-C2-C4-C5 174°; C2-C4-C5-C6 175°; C4-C5-C6-O7 -180°; C5-C6-O7-H35 -62°; C1-C2-C8-C9 60° | 0.048 |
| 4 | C1-C2-C4-C5 -178°; C2-C4-C5-C6 -178°; C4-C5-C6-O7 -179°; C5-C6-O7-H35 -179°; C1-C2-C8-C9 67° | 0.113 |
| 5 | C1-C2-C4-C5 66°; C2-C4-C5-C6 -177°; C4-C5-C6-O7 -177°; C5-C6-O7-H35 -61°; C1-C2-C8-C9 -172° | 0.127 |